Geometry (computed, isolated molecules, Å, at the energy minimum)

CC(=O)N/C=C\CC(=O)O, C6H9NO3

19
CC(=O)N/C=C\CC(=O)O C6H9NO3
H -0.6621 -3.6202 1.2644
H 2.8257 0.6280 -0.2056
H -1.3364 1.8349 0.7882
N 0.3108 0.8632 -0.0160
H -1.0127 -1.0464 -1.6540
H 2.8458 2.1771 -1.0664
O 0.7220 3.0310 0.5195
C -1.9156 -0.0538 0.0203
C -1.5583 -1.3049 -0.7456
O -1.3173 -3.1463 0.7356
H 0.7232 -0.0400 -0.1998
O 0.5416 -2.0451 0.1614
H -2.4561 -1.8526 -1.0161
C -1.0410 0.9199 0.2974
H 3.1916 2.1406 0.6574
H -2.9360 0.0694 0.3470
C 2.5928 1.6875 -0.1275
C 1.1383 1.9460 0.1683
C -0.6560 -2.1884 0.0716

Rotational constants (GHz): 2.680, 0.701, 0.592

CC(=O)N/C=C/CF, C5H8FNO

16
CC(=O)N/C=C/CF C5H8FNO
H -1.4846 0.0628 -0.1349
H 2.3766 -2.1558 -0.5892
C 0.3057 -1.5842 -0.9216
H 1.8533 -2.0956 -2.2781
H 1.3137 -3.4192 -1.2502
C -1.4872 2.4092 1.2321
C 1.5498 -2.3601 -1.2662
C -0.5129 0.4066 0.1895
F -1.6485 2.4469 2.6183
H 0.6478 1.8561 1.1855
H -2.4139 2.0318 0.8020
N 0.5196 -0.4437 -0.1826
H -1.3345 3.4397 0.9133
H 1.4571 -0.2173 0.0971
C -0.3404 1.5409 0.8715
O -0.8016 -1.9180 -1.2865

Rotational constants (GHz): 7.028, 0.712, 0.674

CC(=O)N/C=C\CF, C5H8FNO

16
CC(=O)N/C=C\CF C5H8FNO
H 0.7815 0.8339 1.7250
O -1.0722 -0.4744 2.3847
C 1.7877 1.1162 -1.6258
C -2.2289 -1.5893 0.6146
H 1.6990 2.0919 -2.1045
N -0.2732 -0.1896 0.2792
H -2.0220 -1.8955 -0.4084
H 2.3989 1.8673 0.3204
C -1.1493 -0.7131 1.1962
H -0.3764 -0.4165 -0.6927
H -3.1682 -1.0392 0.6353
C 0.7588 0.6602 0.6601
H 2.7477 0.6797 -1.9039
C 1.6580 1.2321 -0.1456
F 0.7988 0.3026 -2.1804
H -2.3403 -2.4663 1.2455

Rotational constants (GHz): 4.248, 1.095, 0.880